Tautomeric equilibria, calculated (gas phase, 298.15 K, ±1.9 kJ/mol)

{"tautomer_a": "CC(C)(C)CC(=O)CC#N", "tautomer_b": "CC(C)(C)C=C(O)CC#N", "delta_h_a_to_b_kj_per_mol": 45.5, "delta_g_a_to_b_kj_per_mol": 45.8, "b_at_equilibrium": "<1"}
{"tautomer_a": "CC(C)(C)CC(=O)CC#N", "tautomer_b": "CC(C)(C)CC(O)=CC#N", "delta_h_a_to_b_kj_per_mol": 11.7, "delta_g_a_to_b_kj_per_mol": 13.5, "b_at_equilibrium": "<1"}
{"tautomer_a": "CC(C)(C)CC(=O)CC(C)(C)C", "tautomer_b": "CC(C)(C)C=C(O)CC(C)(C)C", "delta_h_a_to_b_kj_per_mol": 50.2, "delta_g_a_to_b_kj_per_mol": 48.8, "b_at_equilibrium": "<1"}
{"tautomer_a": "CC(C)(C)CC(=O)CCc1ccccc1", "tautomer_b": "CC(C)(C)CC(O)=CCc1ccccc1", "delta_h_a_to_b_kj_per_mol": 47.0, "delta_g_a_to_b_kj_per_mol": 45.3, "b_at_equilibrium": "<1"}
{"tautomer_a": "CC(C)(C)CC(=O)CCc1ccccc1", "tautomer_b": "CC(C)(C)C=C(O)CCc1ccccc1", "delta_h_a_to_b_kj_per_mol": 53.8, "delta_g_a_to_b_kj_per_mol": 51.9, "b_at_equilibrium": "<1"}
{"tautomer_a": "CC(C)(C)CC(=O)CCl", "tautomer_b": "CC(C)(C)CC(O)=CCl", "delta_h_a_to_b_kj_per_mol": 24.1, "delta_g_a_to_b_kj_per_mol": 26.3, "b_at_equilibrium": "<1"}
{"tautomer_a": "CC(C)(C)CC(=O)CCl", "tautomer_b": "CC(C)(C)C=C(O)CCl", "delta_h_a_to_b_kj_per_mol": 38.0, "delta_g_a_to_b_kj_per_mol": 38.7, "b_at_equilibrium": "<1"}